Reaction energies (calculated, isolated molecules, 298.15 K, ±1.8 to 4 kJ/mol):

reaction: type | ΔH (kJ/mol)
cyclopentanone, O=C1CCCC1 + hydroxylamine, NO -> ON=C1CCCC1 + water, O: oxime formation | -43.4
cyclopentanone, O=C1CCCC1 + methylamine, CN -> CN=C1CCCC1 + water, O: imine formation with methylamine | -2.0
cyclopentanone, O=C1CCCC1 + chlorine, ClCl -> O=C1CCC(Cl)C1 + hydrogen chloride, Cl: chlorination of a saturated carbon | -128.7
cyclopentanone, O=C1CCCC1 + methanol, CO -> COC1(O)CCCC1: addition of methanol to the carbonyl group | -28.6
O=C(O)CCOS(=O)(=O)c1ccccc1 + methanol, CO -> COC(=O)CCOS(=O)(=O)c1ccccc1 + water, O: esterification with methanol | -21.7
O=C(O)CCOS(=O)(=O)c1ccccc1 -> CCOS(=O)(=O)c1ccccc1 + carbon dioxide, O=C=O: loss of carbon dioxide | -31.0
O=C(O)CCOS(=O)(=O)c1ccccc1 + nitric acid, O[N+](=O)[O-] -> O=C(O)CCOS(=O)(=O)c1cccc([N+](=O)[O-])c1 + water, O: nitration of the aromatic ring with nitric acid | -120.3
O=C(O)CCOS(=O)(=O)c1ccccc1 + water, O -> O=C(O)CCO + O=S(=O)(O)c1ccccc1: hydrolysis of the sulfonate or sulfate | 14.0
COc1ccc(-c2cccs2)[nH]1 + chlorine, ClCl -> ClCOc1ccc(-c2cccs2)[nH]1 + hydrogen chloride, Cl: chlorination of a saturated carbon | -123.4
COc1ccc(-c2cccs2)[nH]1 + nitric acid, O[N+](=O)[O-] -> COc1ccc(-c2ccc([N+](=O)[O-])s2)[nH]1 + water, O: nitration of the aromatic ring with nitric acid | -116.8
COc1ccc(-c2cccs2)[nH]1 + nitric acid, O[N+](=O)[O-] -> COc1ccc(-c2cc([N+](=O)[O-])cs2)[nH]1 + water, O: nitration of the aromatic ring with nitric acid | -124.5
COc1ccc(-c2cccs2)[nH]1 + chlorine, ClCl -> COc1ccc(-c2cc(Cl)cs2)[nH]1 + hydrogen chloride, Cl: chlorination of the aromatic ring | -116.9
Sc1ccc(Cl)cn1 + nitric acid, O[N+](=O)[O-] -> O=[N+]([O-])c1cc(Cl)cnc1S + water, O: nitration of the aromatic ring with nitric acid | -106.1
Sc1ccc(Cl)cn1 + chlorine, ClCl -> Sc1ncc(Cl)cc1Cl + hydrogen chloride, Cl: chlorination of the aromatic ring | -116.4
Sc1ccc(Cl)cn1 + nitric acid, O[N+](=O)[O-] -> O=[N+]([O-])c1nc(S)ccc1Cl + water, O: nitration of the aromatic ring with nitric acid | -95.2
Sc1ccc(Cl)cn1 + chlorine, ClCl -> Sc1cc(Cl)c(Cl)cn1 + hydrogen chloride, Cl: chlorination of the aromatic ring | -113.6
BrN1C=CNC=C1 + water, O -> OC1CNC=CN1Br: addition of water to the C=C bond | -12.4
BrN1C=CNC=C1 + bromine, BrBr -> BrC1NC=CN(Br)C1Br: addition of bromine to the C=C bond | -64.6
BrN1C=CNC=C1 + hydrogen chloride, Cl -> ClC1CNC=CN1Br: addition of hydrogen chloride to the C=C bond | -16.9
BrN1C=CNC=C1 + hydrogen, [H][H] -> BrN1C=CNCC1: hydrogenation of the C=C bond | -69.0
CC(C)c1nccc(S(C)(=O)=O)n1 + methane, C -> ethane, CC + CCc1nccc(S(C)(=O)=O)n1: exchange of groups with methane | 17.9
CC(C)c1nccc(S(C)(=O)=O)n1 + chlorine, ClCl -> CC(C)c1ncc(Cl)c(S(C)(=O)=O)n1 + hydrogen chloride, Cl: chlorination of the aromatic ring | -99.8
CC(C)c1nccc(S(C)(=O)=O)n1 + nitric acid, O[N+](=O)[O-] -> CC(C)c1ncc([N+](=O)[O-])c(S(C)(=O)=O)n1 + water, O: nitration of the aromatic ring with nitric acid | -74.4
CC(C)c1nccc(S(C)(=O)=O)n1 + nitric acid, O[N+](=O)[O-] -> CC(C)c1nc([N+](=O)[O-])cc(S(C)(=O)=O)n1 + water, O: nitration of the aromatic ring with nitric acid | -102.8
COC(=O)CNC(=O)CN(C)C + water, O -> CN(C)CC(=O)NCC(=O)O + methanol, CO: hydrolysis of the C(=O)-O bond | 21.4
COC(=O)CNC(=O)CN(C)C + methane, C -> CNC(=O)CN(C)C + methyl acetate, COC(C)=O: exchange of groups with methane | 16.7
COC(=O)CNC(=O)CN(C)C + chlorine, ClCl -> COC(=O)CNC(=O)C(Cl)N(C)C + hydrogen chloride, Cl: chlorination of a saturated carbon | -128.1
COC(=O)CNC(=O)CN(C)C + chlorine, ClCl -> COC(=O)C(Cl)NC(=O)CN(C)C + hydrogen chloride, Cl: chlorination of a saturated carbon | -114.8
O=CCC=CCBr + chlorine, ClCl -> O=CCC=CC(Cl)Br + hydrogen chloride, Cl: chlorination of a saturated carbon | -107.2
O=CCC=CCBr + 1,3-butadiene, C=CC=C -> O=CCC1CC=CCC1CBr: Diels-Alder reaction with 1,3-butadiene | -166.6
O=CCC=CCBr + hydroxylamine, NO -> ON=CCC=CCBr + water, O: oxime formation | -54.5
O=CCC=CCBr + hydrogen peroxide, OO -> O=C(O)CC=CCBr + water, O: oxidation of the C(=O)-H group with hydrogen peroxide | -370.8
Fc1snnc1C(F)F + chlorine, ClCl -> Fc1snnc1C(F)(F)Cl + hydrogen chloride, Cl: chlorination of a saturated carbon | -111.5
Fc1snnc1C(F)F + methane, C -> Cc1nnsc1F + FCF: exchange of groups with methane | 1.8
NCC=NCS + methane, C -> CC=NCS + methylamine, CN: exchange of groups with methane | 18.2
NCC=NCS + chlorine, ClCl -> NCC=NC(S)Cl + hydrogen chloride, Cl: chlorination of a saturated carbon | -117.9
NCC=NCS + chlorine, ClCl -> NC(Cl)C=NCS + hydrogen chloride, Cl: chlorination of a saturated carbon | -139.8
NCC=NCS + hydrogen, [H][H] -> NCCNCS: hydrogenation of the C=N bond | -95.2
CC#CC(C)=Cc1ccc(N)cc1 + hydrogen, [H][H] -> CC#CC(C)Cc1ccc(N)cc1: hydrogenation of the C=C bond | -93.5
CC#CC(C)=Cc1ccc(N)cc1 + chlorine, ClCl -> CC#CC(C)=Cc1ccc(N)c(Cl)c1 + hydrogen chloride, Cl: chlorination of the aromatic ring | -130.2
CC#CC(C)=Cc1ccc(N)cc1 + hydrogen chloride, Cl -> CC#CC(C)C(Cl)c1ccc(N)cc1: addition of hydrogen chloride to the C=C bond | -33.9
CC#CC(C)=Cc1ccc(N)cc1 + chlorine, ClCl -> CC#CC(=Cc1ccc(N)cc1)CCl + hydrogen chloride, Cl: chlorination of a saturated carbon | -111.0